# Isomers, calculated (isolated molecules, 298.15 K)

## C11H11FOS (±0.01 eV)

| isomer | enthalpy above the lowest of these (eV) |
| --- | --- |
| C=C[C@@H](S/C=C\O)c1ccc(F)cc1 | 0.000 |
| C=C[C@@H](S/C=C/O)c1ccc(F)cc1 | 0.150 |

## C10H16OSi (±0.01 eV)

| isomer | enthalpy above the lowest of these (eV) |
| --- | --- |
| C=C/C=C(\C(=O)C=C)[Si](C)(C)C | 0.000 |
| C=C/C=C(/C(=O)C=C)[Si](C)(C)C | 0.047 |

## C12H23NO3S (±0.012 eV)

| isomer | enthalpy above the lowest of these (eV) |
| --- | --- |
| C[C@@H](C(C)(C)[C@@]12CC[C@@H]1COCN2)S(C)(=O)=O | 0.000 |
| C[C@@H](C(C)(C)[C@]12CC[C@H]1COCN2)S(C)(=O)=O | 0.110 |
| C[C@@H](C(C)(C)[C@@]12CC[C@H]1COCN2)S(C)(=O)=O | 1.039 |
| C[C@@H](C(C)(C)[C@]12CC[C@@H]1COCN2)S(C)(=O)=O | 1.041 |

## C19H22O2S (±0.014 eV)

| isomer | enthalpy above the lowest of these (eV) |
| --- | --- |
| C[C@@H]1CC[C@H](CSc2ccccc2OCc2ccccc2)O1 | 0.000 |
| C[C@@H]1CC[C@@H](CSc2ccccc2OCc2ccccc2)O1 | 0.083 |

## C5H3F3O3 (±0.02 eV)

| isomer | enthalpy above the lowest of these (eV) |
| --- | --- |
| O=C=C(CC(=O)O)C(F)(F)F | 0.000 |
| CC(=O)C(=O)C(=O)C(F)(F)F | 0.810 |

## C12H18N2O (±0.03 eV)

| isomer | enthalpy above the lowest of these (eV) |
| --- | --- |
| CC(C)N(C=O)Cc1c[nH]c2c1CCC2 | 0.000 |
| C[C@@H](c1ccccn1)[C@@H]1CCNCOC1 | 0.460 |
| c1cnnc(COC2CCCCCC2)c1 | 1.398 |
| CN(c1ccccc1)[C@@H]1CCCCNO1 | 1.924 |

## C12H14Cl2 (±0.01 eV)

| isomer | enthalpy above the lowest of these (eV) |
| --- | --- |
| ClC[C@@H]1CC[C@H](c2ccc(Cl)cc2)C1 | 0.000 |
| ClC[C@@H]1CC[C@@H](c2ccc(Cl)cc2)C1 | 0.009 |

## C10H8F5N3O3S2 (±0.014 eV)

| isomer | enthalpy above the lowest of these (eV) |
| --- | --- |
| NC(=O)c1nc(C(=O)O[C@@H]2C[C@H](C(F)F)[C@@H](C(F)(F)F)S2)ns1 | 0.000 |
| NC(=O)c1nc(C(=O)O[C@@H]2C[C@@H](C(F)F)[C@H](C(F)(F)F)S2)ns1 | 0.014 |
| NC(=O)c1nc(C(=O)O[C@@H]2C[C@@H](C(F)F)[C@@H](C(F)(F)F)S2)ns1 | 0.057 |
| NC(=O)c1nc(C(=O)O[C@@H]2C[C@H](C(F)F)[C@H](C(F)(F)F)S2)ns1 | 0.144 |